**Calculated tautomers (isolated molecules, 298.15 K, machine-learned potential, ±0.3 kcal/mol)**

tautomer A	tautomer B	ΔH (A to B) (kcal/mol)	ΔG (A to B) (kcal/mol)	B at equilibrium (%)
FCc1ncn[nH]1	FCc1nc[nH]n1	0.9	1.0	16
FCc1nnc[nH]1	FCc1nc[nH]n1	-5.1	-5.0	>99